## Enthalpies of isomers (calculated, gas phase, 298.15 K)

### C7H11NO2 (±0.8 kJ/mol)

| isomer | relative enthalpy (kJ/mol) |
| --- | --- |
| N#CCC/C(O)=C\CCO | 26 |
| N#CCC/C(O)=C/CCO | 0 |

### C9H5N7O (±1.1 kJ/mol)

| isomer | relative enthalpy (kJ/mol) |
| --- | --- |
| C(=N/c1cnc2ncnnc2n1)/c1ccno1 | 16 |
| C(=N\c1cnc2ncnnc2n1)/c1ccno1 | 0 |

### C13H20N4O (±3 kJ/mol)

| isomer | relative enthalpy (kJ/mol) |
| --- | --- |
| CCO[C@@H]1CCCC[C@@H](/N=N/c2ccnnc2)C1 | 219 |
| c1nnc2c(n1)COC[C@@H]2C[C@@H]1CCCCCN1 | 108 |
| CC(C)(C)[C@@H]1CCO[C@H](/N=C/c2cncnn2)C1 | 107 |
| C=C[C@@H]1C[C@H](CC)C[C@H](NC(=O)c2c[nH]nn2)C1 | 0 |